Electron affinities of radicals (calculated, isolated molecules, 298.15 K, machine-learned potential, ±0.03 eV):

radical	anion	electron affinity (eV)
[C]#CCCC(=O)C(O)c1ccc(C#N)cc1	[C-]#CCCC(=O)C(O)c1ccc(C#N)cc1	3.783
C#CC[CH]C(=O)C(O)c1ccc(C#N)cc1	C#CC[CH-]C(=O)C(O)c1ccc(C#N)cc1	2.847
C#CCCC(=O)[C](O)c1ccc(C#N)cc1	C#CCCC(=O)[C-](O)c1ccc(C#N)cc1	2.471
C#CCCC(=O)C([O])c1ccc(C#N)cc1	C#CCCC(=O)C([O-])c1ccc(C#N)cc1	3.233
[O]B(O)C1CCN1	[O-]B(O)C1CCN1	2.915